Isomers (calculated, isolated molecules, 298.15 K)

C18H32N2O3S (±0.015 eV):

| isomer | relative enthalpy (eV) |
| --- | --- |
| CN[C@@H]1CO[C@H]2CC(C(C)=O)(C(C)=O)C[C@@H](N(C)C)[C@@H]2[C@@H](SC)C1 | 0.000 |
| CN[C@@H]1CO[C@@H]2CC(C(C)=O)(C(C)=O)C[C@H](N(C)C)[C@@H]2[C@H](SC)C1 | 0.272 |
| CN[C@@H]1CO[C@@H]2CC(C(C)=O)(C(C)=O)C[C@@H](N(C)C)[C@@H]2[C@H](SC)C1 | 0.070 |
| CN[C@@H]1CO[C@@H]2CC(C(C)=O)(C(C)=O)C[C@@H](N(C)C)[C@H]2[C@@H](SC)C1 | 0.308 |

C5H6N2O2S (±0.009 eV):

| isomer | relative enthalpy (eV) |
| --- | --- |
| C[S@@](=O)CC(=O)/N=C\C#N | 0.067 |
| C[S@@](=O)CC(=O)/N=C/C#N | 0.000 |

C6H10F3NO2S (±0.02 eV):

| isomer | relative enthalpy (eV) |
| --- | --- |
| CO/C(CC(F)(F)F)=N/C[S@@](C)=O | 0.138 |
| O=S(=O)(CC(F)(F)F)NCC1CC1 | 0.156 |
| O=S(=O)(CC1CC1)NCC(F)(F)F | 0.000 |

C4H6BrNO (±0.014 eV):

| isomer | relative enthalpy (eV) |
| --- | --- |
| COC[C@@H](Br)C#N | 1.052 |
| N#CC[C@@H](O)CBr | 0.228 |
| N#C[C@@H](Br)CCO | 0.532 |
| CC(=O)N/C=C\Br | 0.000 |
| C=CC[C@@H](Br)N=O | 2.958 |
| C/C=N/C(=O)CBr | 0.402 |
| BrC/N=C/[C@@H]1CO1 | 1.971 |
| NC(=O)C/C=C\Br | 0.023 |
| O=CC/C=N/CBr | 1.013 |
| N#C[C@@H](CO)CBr | 0.421 |
| O=CC/N=C/CBr | 1.024 |
| N#CC[C@@H](Br)CO | 0.323 |

C6H8FNO (±0.018 eV):

| isomer | relative enthalpy (eV) |
| --- | --- |
| CC(C)c1coc(F)n1 | 0.000 |
| N#CCC[C@@H](F)CC=O | 0.062 |
| O=C(CC1CC1)/N=C/F | 0.800 |

C10H10N2O4 (±0.03 eV):

| isomer | relative enthalpy (eV) |
| --- | --- |
| O=CCN(C=O)Cc1ccc([N+](=O)[O-])cc1 | 0.000 |
| N#CCOCOCc1ccc([N+](=O)[O-])cc1 | 0.924 |
| O=N[C@@H](C[C@@H]1CO1)c1ccc([N+](=O)[O-])cc1 | 3.202 |

C10H12N2O (±0.01 eV):

| isomer | relative enthalpy (eV) |
| --- | --- |
| O/N=C/[C@@H]1CCCc2ccncc21 | 0.000 |
| O/N=C\[C@@H]1CCCc2ccncc21 | 0.019 |

C10H12BNO4 (±0.011 eV):

| isomer | relative enthalpy (eV) |
| --- | --- |
| Nc1ccc(/C=C\C(=O)OCB(O)O)cc1 | 0.196 |
| Nc1ccc(/C=C/C(=O)OCB(O)O)cc1 | 0.000 |